Calculated conformers (gas phase, atoms numbered as in the SMILES, hydrogens last, machine-learned potential, ±0.4 kJ/mol)

**FC(F)[C@H](Cl)CCc1cccs1**

| conformer | shape | energy above the lowest (kJ/mol) |
| --- | --- | --- |
| 1 | F1-C2-C4-Cl5 71°; C2-C4-C6-C7 -176°; C4-C6-C7-C8 57°; C6-C7-C8-C9 -104° | 0.0 |
| 2 | F1-C2-C4-Cl5 179°; C2-C4-C6-C7 -177°; C4-C6-C7-C8 59°; C6-C7-C8-C9 72° | 4.2 |
| 3 | F1-C2-C4-Cl5 77°; C2-C4-C6-C7 -69°; C4-C6-C7-C8 -60°; C6-C7-C8-C9 109° | 6.2 |
| 4 | F1-C2-C4-Cl5 -170°; C2-C4-C6-C7 -172°; C4-C6-C7-C8 -178°; C6-C7-C8-C9 102° | 6.5 |
| 5 | F1-C2-C4-Cl5 -65°; C2-C4-C6-C7 73°; C4-C6-C7-C8 -62°; C6-C7-C8-C9 -58° | 8.5 |

**C#COB(O)c1nnns1**

| conformer | shape | energy above the lowest (kJ/mol) |
| --- | --- | --- |
| 1 | C2-O3-B4-O5 180°; O3-B4-O5-H12 180°; O3-B4-C6-N7 -179° | 0.0 |
| 2 | C2-O3-B4-O5 0°; O3-B4-O5-H12 180°; O3-B4-C6-N7 -180° | 0.6 |
| 3 | C2-O3-B4-O5 0°; O3-B4-O5-H12 0°; O3-B4-C6-N7 -1° | 6.6 |
| 4 | C2-O3-B4-O5 -179°; O3-B4-O5-H12 0°; O3-B4-C6-N7 2° | 17.7 |